Computed positions (Å) and forces (kJ/mol/Å, ±0.9), distorted molecules. Atoms in the order of the SMILES, hydrogens last

CC(=O)Oc1cc(Cc2ccccc2)no1:

Energy above the relaxed shape: 50.5 kJ/mol

27
positions, forces
C -0.478 0.712 -5.225 -48.2 -68.3 75.1
C -0.064 0.714 -3.768 24.3 73.2 -68.7
O 0.101 1.675 -3.074 -21.4 -15.4 -11.1
O 0.186 -0.554 -3.343 -84.2 2.3 -235.1
C 0.550 -0.769 -2.133 110.9 -156.0 451.6
C 0.800 -0.058 -0.973 -14.5 -17.9 -90.6
C 1.186 -1.033 -0.017 -18.2 -186.9 -182.9
C 1.542 -0.834 1.388 -42.6 -217.5 142.9
C 0.383 -0.269 2.213 184.6 25.9 -16.9
C -0.775 -0.968 2.339 -93.5 -183.2 -84.8
C -1.843 -0.481 3.068 85.0 129.0 36.7
C -1.702 0.771 3.689 20.5 -41.4 -22.0
C -0.499 1.491 3.570 -117.7 -27.4 53.5
C 0.542 0.949 2.878 45.0 -50.3 -96.5
N 1.193 -2.290 -0.535 -83.5 238.0 -17.5
O 0.709 -2.100 -1.882 57.6 45.4 17.0
H 0.268 0.193 -5.826 1.3 13.7 6.2
H -1.427 0.142 -5.326 54.4 47.7 2.3
H -0.592 1.744 -5.505 -10.6 16.2 -31.3
H 0.731 1.002 -0.845 0.4 5.6 3.9
H 2.394 -0.217 1.475 88.6 83.5 8.6
H 1.870 -1.874 1.782 -59.7 155.6 -44.4
H -0.862 -1.950 1.817 3.7 82.9 44.9
H -2.735 -1.045 3.143 -72.6 -34.8 15.6
H -2.518 1.140 4.281 -15.8 29.2 9.2
H -0.374 2.453 4.023 -12.6 30.5 28.9
H 1.478 1.468 2.772 18.4 20.4 5.9

CO[C@H](C=O)/C=C\c1ccc(N)cc1:

Energy above the relaxed shape: 60.8 kJ/mol

27
positions, forces
C -0.958 -0.415 -3.423 -4.5 -1.6 -0.3
O 0.196 -1.204 -3.206 1.7 -3.5 9.1
C 0.622 -1.173 -1.855 -15.7 19.4 24.3
C 1.991 -1.826 -1.863 7.8 -3.5 7.5
O 2.849 -1.597 -1.047 -5.0 -0.4 -5.2
C -0.322 -1.940 -0.976 -166.3 -42.0 231.3
C -0.875 -1.648 0.281 703.9 539.4 -494.3
C -0.444 -0.370 0.999 -107.3 -130.1 8.4
C 0.848 0.167 1.054 -8.4 -29.7 -17.0
C 1.113 1.309 1.796 -2.3 1.2 -5.2
C 0.100 1.950 2.509 -4.4 0.3 1.1
N 0.381 3.064 3.299 -0.6 2.8 2.8
C -1.186 1.405 2.482 -1.8 4.0 -0.1
C -1.444 0.260 1.747 7.7 18.5 5.6
H -1.196 -0.491 -4.479 0.4 0.3 0.5
H -1.803 -0.773 -2.831 1.5 0.4 -1.0
H -0.767 0.630 -3.167 0.9 1.8 0.5
H 0.729 -0.142 -1.504 1.1 -1.0 -1.5
H 2.145 -2.546 -2.684 -1.0 0.2 -0.9
H -0.678 -2.867 -1.411 8.6 -7.0 -23.3
H -1.529 -2.217 0.683 -419.2 -367.7 254.4
H 1.661 -0.330 0.543 2.8 -1.2 2.0
H 2.123 1.698 1.836 -1.9 -1.3 -0.9
H -0.407 3.664 3.473 1.5 -1.8 -0.7
H 1.189 3.589 3.010 0.1 0.0 -0.5
H -1.979 1.876 3.048 -0.4 1.8 1.1
H -2.446 -0.150 1.742 0.5 0.6 2.3